Proton affinities, computed (gas phase, 298.15 K, machine-learned potential, ±2 kJ/mol)

OCCCc1cccc(CO)c1:

ion formed: atom; proton affinity (kJ/mol)
OCc1cccc(CCC[OH2+])c1: O; 880
OCCCc1cccc(C[OH2+])c1: O; 863

CSc1ccc(C(C)C)c(Cl)c1:

C[SH+]c1ccc(C(C)C)c(Cl)c1: S; 839

CN(C)C(C)(N)C#N:

C[NH+](C)C(C)(N)C#N: N; 924
CN(C)C(C)([NH3+])C#N: N; 874
CN(C)C(C)(N)C#[NH+]: N; 815